# Proton affinities, calculated (gas phase, 298.15 K, ±0.5 kcal/mol)

## CC(C)CC(=O)C=CCC(=O)O

ion formed,atom,proton affinity (kcal/mol)
CC(C)CC(=[OH+])C=CCC(=O)O,O,214.2

## COC(=O)N1CCCCC1=O

ion formed,atom,proton affinity (kcal/mol)
COC(=O)N1CCCCC1=[OH+],O,223.0
COC(=[OH+])N1CCCCC1=O,O,220.2

## O=C=CCCO

ion formed,atom,proton affinity (kcal/mol)
O=C=CCC[OH2+],O,190.3

## CN(c1nnno1)C(O)(F)OC(F)(F)C(=O)O

ion formed,atom,proton affinity (kcal/mol)
CN(c1[nH+]nno1)C(O)(F)OC(F)(F)C(=O)O,N,210.8
CN(c1n[nH+]no1)C(O)(F)OC(F)(F)C(=O)O,N,191.5
C[NH+](c1nnno1)C(O)(F)OC(F)(F)C(=O)O,N,188.1
CN(c1nn[nH+]o1)C(O)(F)OC(F)(F)C(=O)O,N,185.7